**Computed electron affinities of radicals (gas phase, 298.15 K, ±2 kJ/mol)**

{"radical": "[CH2]S(=O)(=O)C1CCCC1", "anion": "[CH2-]S(=O)(=O)C1CCCC1", "electron_affinity_kj_per_mol": 216.8}
{"radical": "CS(=O)(=O)[C]1CCCC1", "anion": "CS(=O)(=O)[C-]1CCCC1", "electron_affinity_kj_per_mol": 161.5}